Reaction thermochemistry (calculated, isolated molecules, 298.15 K, ±0.4 to 0.9 kcal/mol)

reaction                                                                     type                                                 ΔH (kcal/mol)  Gibbs energy of reaction (kcal/mol)
OC1CCSC1NCc1cnn[nH]1 + O[N+](=O)[O-] → O=[N+]([O-])c1nn[nH]c1CNC1SCCC1O + O  nitration of the aromatic ring with nitric acid      -26.4          -24.6
OC1CCSC1NCc1cnn[nH]1 + ClCl → OC1C(Cl)CSC1NCc1cnn[nH]1 + Cl                  chlorination of a saturated carbon                   -30.4          -29.7
OC1CCSC1NCc1cnn[nH]1 → O=C1CCSC1NCc1cnn[nH]1 + [H][H]                        loss of hydrogen from the alcohol                    15.9           7.4
OC1CCSC1NCc1cnn[nH]1 → C1=C(NCc2cnn[nH]2)SCC1 + O                            loss of water                                        6.9            -4.8
OC1CNCSC1 → O=C1CNCSC1 + [H][H]                                              loss of hydrogen from the alcohol                    21.1           11.2
OC1CNCSC1 → C1=CSCNC1 + O                                                    loss of water                                        11.3           -0.7
OC1CNCSC1 → C1=CNCSC1 + O                                                    loss of water                                        10.1           -1.9
OC1CNCSC1 + ClCl → OC1CNCSC1Cl + Cl                                          chlorination of a saturated carbon                   -28.8          -28.3
OC1COC(O)C1(F)Cl → OC1=C(F)C(O)CO1 + Cl                                      loss of hydrogen chloride                            19.6           8.1
OC1COC(O)C1(F)Cl + ClCl → OC1OCC(O)(Cl)C1(F)Cl + Cl                          chlorination of a saturated carbon                   -29.8          -28.9
OC1COC(O)C1(F)Cl → OC1OC=CC1(F)Cl + O                                        loss of water                                        7.1            -4.5
OC1COC(O)C1(F)Cl + ClCl → OC1COC(O)(Cl)C1(F)Cl + Cl                          chlorination of a saturated carbon                   -28.3          -27.7
OC1COCSC1 → O=C1COCSC1 + [H][H]                                              loss of hydrogen from the alcohol                    21.0           11.6
OC1COCSC1 → C1=CSCOC1 + O                                                    loss of water                                        11.6           -0.1
OC1COCSC1 + OO → O=S1COCC(O)C1 + O                                           oxidation of the sulfur atom with hydrogen peroxide  -50.1          -48.4
OC1COCSC1 + ClCl → OC1(Cl)COCSC1 + Cl                                        chlorination of a saturated carbon                   -32.4          -31.7
OC1CSC1Cl + O → OC1CSC1O + Cl                                                exchange of chlorine for hydroxyl                    2.6            2.7
OC1CSC1Cl + OO → O=S1CC(O)C1Cl + O                                           oxidation of the sulfur atom with hydrogen peroxide  -49.1          -48.4
OC1CSC1Cl → OC1=CSC1 + Cl                                                    loss of hydrogen chloride                            16.3           5.2
OC1CSC1Cl + ClCl → OC1C(Cl)SC1Cl + Cl                                        chlorination of a saturated carbon                   -28.2          -27.8